Computed positions (Å) and forces (kcal/mol/Å, ±0.2), distorted molecules. Atoms in the order of the SMILES, hydrogens last

# C=C(C)/C=C\C(=C)Cl

Energy above the relaxed shape: 118.7 kcal/mol

{"atoms": ["C", "C", "C", "C", "C", "C", "C", "Cl", "H", "H", "H", "H", "H", "H", "H", "H", "H"],
 "positions": [[0.287, 0.877, 2.389], [0.369, 0.167, 1.293], [0.334, -1.13, 1.103], [0.384, 1.113, 0.037], [0.402, 1.166, -1.297], [-0.085, -0.122, -1.9], [-1.373, -0.779, -1.842], [1.126, -0.747, -2.981], [0.347, 1.897, 2.712], [0.159, 0.281, 3.384], [0.478, -1.683, 2.026], [0.888, -1.474, 0.075], [-0.881, -1.657, 0.75], [0.622, 2.104, 0.377], [0.549, 1.748, -1.94], [-1.987, -0.465, -1.216], [-1.603, -1.766, -2.392]],
 "forces": [[-6.5, -39.4, 122.9], [-20.2, 206.7, -91.2], [-64.9, -231.9, -87.8], [33.7, 52.9, 36.3], [-104.5, -302.6, 207.3], [-75.2, -43.8, -24.4], [207.4, -53.2, -134.6], [0.9, -8.6, -8.1], [0.1, 14.5, -29.3], [8.3, 14.6, -40.8], [16.1, -10.9, -7.1], [-18.9, 11.1, 68.7], [71.7, 43.6, 21.5], [4.2, 11.8, 18.4], [58.3, 223.3, -194.5], [-127.5, 68.1, 122.7], [17.1, 44.0, 19.9]]}

# CC#C/C=C\[C@H](C=O)CF

Energy above the relaxed shape: 10.7 kcal/mol

{"atoms": ["C", "C", "C", "C", "C", "C", "C", "O", "C", "F", "H", "H", "H", "H", "H", "H", "H", "H", "H"],
 "positions": [[-1.92, -0.3, -3.122], [-1.755, -0.066, -1.691], [-1.619, 0.133, -0.506], [-1.464, 0.361, 0.892], [-0.275, 0.379, 1.51], [1.033, 0.124, 0.818], [1.268, -1.373, 0.786], [2.164, -1.868, 1.216], [2.194, 0.827, 1.481], [1.976, 2.197, 1.446], [-2.478, -1.218, -3.299], [-2.462, 0.523, -3.583], [-0.953, -0.389, -3.612], [-2.364, 0.526, 1.469], [-0.24, 0.548, 2.58], [0.942, 0.449, -0.223], [0.46, -1.956, 0.312], [2.29, 0.528, 2.525], [3.129, 0.618, 0.968]],
 "forces": [[0.3, -0.2, 1.0], [-0.1, 0.0, -1.3], [0.0, 0.3, 0.5], [-0.4, -0.5, 0.5], [2.1, 0.9, -0.3], [-7.7, 9.4, -1.7], [-183.2, 98.3, -88.1], [199.8, -110.7, 95.5], [-1.4, 0.1, -0.2], [0.7, -0.2, 0.2], [-0.1, 0.1, 0.0], [-0.3, 0.2, -0.3], [0.1, 0.0, -0.1], [-0.2, -0.2, -0.1], [-0.4, 0.2, -0.3], [0.0, 0.6, -0.1], [-9.5, 1.3, -5.0], [0.0, 0.2, 0.2], [0.4, 0.1, -0.2]]}

# O=C(O)[C@@H]1C=C[C@H](c2ccncc2)C=C1

Energy above the relaxed shape: 10.0 kcal/mol

{"atoms": ["O", "C", "O", "C", "C", "C", "C", "C", "C", "C", "N", "C", "C", "C", "C", "H", "H", "H", "H", "H", "H", "H", "H", "H", "H", "H"],
 "positions": [[1.881, -1.897, 1.4], [2.622, -1.202, 0.735], [3.756, -1.754, 0.165], [2.45, 0.247, 0.411], [1.523, 0.909, 1.382], [0.387, 1.389, 1.118], [-0.212, 1.301, -0.269], [-1.48, 0.455, -0.288], [-1.409, -0.878, 0.182], [-2.535, -1.664, 0.181], [-3.725, -1.258, -0.306], [-3.806, 0.019, -0.761], [-2.724, 0.888, -0.795], [0.74, 0.816, -1.305], [1.931, 0.368, -1.008], [3.764, -2.69, 0.386], [3.459, 0.67, 0.454], [1.874, 0.973, 2.405], [-0.236, 1.881, 1.868], [-0.558, 2.31, -0.571], [-0.503, -1.248, 0.644], [-2.528, -2.696, 0.517], [-4.737, 0.363, -1.151], [-2.812, 1.884, -1.123], [0.4, 0.886, -2.308], [2.651, -0.006, -1.789]],
 "forces": [[9.0, 19.5, -11.5], [7.3, -51.7, 8.3], [-15.6, 24.7, 3.1], [-4.8, 7.9, -10.4], [100.4, -36.3, 43.6], [-104.4, 38.5, -40.9], [-26.4, 20.5, 1.7], [-8.8, -26.2, 2.4], [8.8, 24.3, 6.4], [-25.2, -2.8, -15.9], [-2.2, 21.6, -3.7], [21.0, -24.0, 7.2], [30.1, -22.9, 23.3], [-17.8, 11.4, 10.4], [59.0, -29.1, -13.2], [-4.4, -1.0, 3.0], [-3.2, 3.6, 0.6], [4.4, -1.2, 0.2], [6.0, -5.6, -3.7], [6.2, -4.9, 2.9], [2.8, -0.4, -3.9], [4.1, 3.7, 2.7], [-14.5, -2.4, -1.7], [-6.5, 22.7, -11.3], [-3.0, -1.5, -17.4], [-22.4, 11.6, 17.6]]}